Computed electron affinities of radicals (isolated molecules, 298.15 K, ±2 kJ/mol)

radical            anion               electron affinity (kJ/mol)
[C]#Cc1ccc(N)nc1   [C-]#Cc1ccc(N)nc1   292
C#Cc1ccc([NH])nc1  C#Cc1ccc([NH-])nc1  227